## Electron affinities of radicals, computed (gas phase, 298.15 K, machine-learned potential, ±0.4 kcal/mol)

radical: anion | electron affinity (kcal/mol)
- O=C[C](Cl)Cl: O=C[C-](Cl)Cl | 52.6